Deprotonation enthalpies, computed (isolated molecules, 298.15 K, machine-learned potential, ±2 kJ/mol)

**N#Cc1cc(-c2ccc(N)cc2)on1**

ion formed                    atom  deprotonation enthalpy (kJ/mol)
N#Cc1cc(-c2ccc([NH-])cc2)on1  N     1439.5

**N#Cc1cc(C(=O)O)no1**

ion formed             atom  deprotonation enthalpy (kJ/mol)
N#Cc1cc(C(=O)[O-])no1  O     1356.1